Effects of one substituent, calculated (isolated molecules, 298.15 K, from a machine-learned potential, ±0.019 eV)

Bond dissociation enthalpy:

substituent	molecule	product	bond dissociation enthalpy (eV)
bromo	BrC1CCCCC1	BrC1[CH]CCCC1 + [H]	4.174
tert-butyl	CC(C)(C)C1CCCCC1	CC(C)(C)C1[CH]CCCC1 + [H]	4.263
chloro	ClC1CCCCC1	ClC1[CH]CCCC1 + [H]	4.266
isopropyl	CC(C)C1CCCCC1	CC(C)C1[CH]CCCC1 + [H]	4.274
dimethylamino	CN(C)C1CCCCC1	CN(C)C1[CH]CCCC1 + [H]	4.279
mercapto	SC1CCCCC1	SC1[CH]CCCC1 + [H]	4.286
methylthio	CSC1CCCCC1	CSC1[CH]CCCC1 + [H]	4.288
acetyl	CC(=O)C1CCCCC1	CC(=O)C1[CH]CCCC1 + [H]	4.289
phenyl	c1ccc(C2CCCCC2)cc1	[CH]1CCCCC1c1ccccc1 + [H]	4.289
H	C1CCCCC1	[CH]1CCCCC1 + [H]	4.292
ethyl	CCC1CCCCC1	CCC1[CH]CCCC1 + [H]	4.292
aminomethyl	NCC1CCCCC1	NCC1[CH]CCCC1 + [H]	4.295
hydroxymethyl	OCC1CCCCC1	OCC1[CH]CCCC1 + [H]	4.300
methyl	CC1CCCCC1	CC1[CH]CCCC1 + [H]	4.304
benzyl	c1ccc(CC2CCCCC2)cc1	[CH]1CCCCC1Cc1ccccc1 + [H]	4.304
cyclopropyl	C1CCC(C2CC2)CC1	[CH]1CCCCC1C1CC1 + [H]	4.305
carbamoyl	NC(=O)C1CCCCC1	NC(=O)C1[CH]CCCC1 + [H]	4.309
vinyl	C=CC1CCCCC1	C=CC1[CH]CCCC1 + [H]	4.310
formyl	O=CC1CCCCC1	O=CC1[CH]CCCC1 + [H]	4.312
acetamido	CC(=O)NC1CCCCC1	CC(=O)NC1[CH]CCCC1 + [H]	4.313
methoxy	COC1CCCCC1	COC1[CH]CCCC1 + [H]	4.317
methoxycarbonyl	COC(=O)C1CCCCC1	COC(=O)C1[CH]CCCC1 + [H]	4.323
nitro	O=[N+]([O-])C1CCCCC1	O=[N+]([O-])C1[CH]CCCC1 + [H]	4.325
hydroxy	OC1CCCCC1	OC1[CH]CCCC1 + [H]	4.325
carboxy	O=C(O)C1CCCCC1	O=C(O)C1[CH]CCCC1 + [H]	4.326
methylsulfonyl	CS(=O)(=O)C1CCCCC1	CS(=O)(=O)C1[CH]CCCC1 + [H]	4.328
amino	NC1CCCCC1	NC1[CH]CCCC1 + [H]	4.328
trifluoromethyl	FC(F)(F)C1CCCCC1	FC(F)(F)C1[CH]CCCC1 + [H]	4.336
ethynyl	C#CC1CCCCC1	C#CC1[CH]CCCC1 + [H]	4.338
acetoxy	CC(=O)OC1CCCCC1	CC(=O)OC1[CH]CCCC1 + [H]	4.343
fluoro	FC1CCCCC1	FC1[CH]CCCC1 + [H]	4.345
cyano	N#CC1CCCCC1	N#CC1[CH]CCCC1 + [H]	4.355

substituent	molecule	product	bond dissociation enthalpy (eV)
dimethylamino	CN(C)CC(=N)C(N)=O	CN(C)[CH]C(=N)C(N)=O + [H]	3.533
acetamido	CC(=O)NCC(=N)C(N)=O	CC(=O)N[CH]C(=N)C(N)=O + [H]	3.564
cyclobutyl	N=C(CC1CCC1)C(N)=O	N=C([CH]C1CCC1)C(N)=O + [H]	3.826
methyl	CCC(=N)C(N)=O	C[CH]C(=N)C(N)=O + [H]	3.847
carbamoyl	N=C(CC(N)=O)C(N)=O	N=C([CH]C(N)=O)C(N)=O + [H]	3.865
H	CC(=N)C(N)=O	[CH2]C(=N)C(N)=O + [H]	4.002

Deprotonation enthalpy:

substituent	molecule	product	deprotonation enthalpy (eV)
methylsulfonyl	CC(C)N1CC(S(C)(=O)=O)CC1=O	CC(C)N1CC(S(C)(=O)=O)[CH-]C1=O	15.362
nitro	CC(C)N1CC([N+](=O)[O-])CC1=O	CC(C)N1CC([N+](=O)[O-])[CH-]C1=O	15.388
carboxy	CC(C)N1CC(C(=O)O)CC1=O	CC(C)N1CC(C(=O)O)[CH-]C1=O	15.602
cyano	CC(C)N1CC(C#N)CC1=O	CC(C)N1CC(C#N)[CH-]C1=O	15.700
fluoro	CC(C)N1CC(F)CC1=O	CC(C)N1CC(F)[CH-]C1=O	15.716
formyl	CC(C)N1CC(C=O)CC1=O	CC(C)N1CC(C=O)[CH-]C1=O	15.745
carbamoyl	CC(C)N1CC(C(N)=O)CC1=O	CC(C)N1CC(C(N)=O)[CH-]C1=O	15.746
acetamido	CC(=O)NC1CC(=O)N(C(C)C)C1	CC(=O)NC1[CH-]C(=O)N(C(C)C)C1	15.773
methylthio	CSC1CC(=O)N(C(C)C)C1	CSC1[CH-]C(=O)N(C(C)C)C1	15.786
mercapto	CC(C)N1CC(S)CC1=O	CC(C)N1CC(S)[CH-]C1=O	15.793
hydroxy	CC(C)N1CC(O)CC1=O	CC(C)N1CC(O)[CH-]C1=O	15.821
trifluoromethyl	CC(C)N1CC(C(F)(F)F)CC1=O	CC(C)N1CC(C(F)(F)F)[CH-]C1=O	15.830
hydroxymethyl	CC(C)N1CC(CO)CC1=O	CC(C)N1CC(CO)[CH-]C1=O	15.873
acetyl	CC(=O)C1CC(=O)N(C(C)C)C1	CC(=O)C1[CH-]C(=O)N(C(C)C)C1	15.892
methoxy	COC1CC(=O)N(C(C)C)C1	COC1[CH-]C(=O)N(C(C)C)C1	15.898
methoxycarbonyl	COC(=O)C1CC(=O)N(C(C)C)C1	COC(=O)C1[CH-]C(=O)N(C(C)C)C1	16.001
phenyl	CC(C)N1CC(c2ccccc2)CC1=O	CC(C)N1CC(c2ccccc2)[CH-]C1=O	16.029
ethynyl	C#CC1CC(=O)N(C(C)C)C1	C#CC1[CH-]C(=O)N(C(C)C)C1	16.054
dimethylamino	CC(C)N1CC(N(C)C)CC1=O	CC(C)N1CC(N(C)C)[CH-]C1=O	16.070
amino	CC(C)N1CC(N)CC1=O	CC(C)N1CC(N)[CH-]C1=O	16.077
vinyl	C=CC1CC(=O)N(C(C)C)C1	C=CC1[CH-]C(=O)N(C(C)C)C1	16.116
benzyl	CC(C)N1CC(Cc2ccccc2)CC1=O	CC(C)N1CC(Cc2ccccc2)[CH-]C1=O	16.149
tert-butyl	CC(C)N1CC(C(C)(C)C)CC1=O	CC(C)N1CC(C(C)(C)C)[CH-]C1=O	16.169
cyclopropyl	CC(C)N1CC(C2CC2)CC1=O	CC(C)N1CC(C2CC2)[CH-]C1=O	16.194
isopropyl	CC(C)C1CC(=O)N(C(C)C)C1	CC(C)C1[CH-]C(=O)N(C(C)C)C1	16.209
ethyl	CCC1CC(=O)N(C(C)C)C1	CCC1[CH-]C(=O)N(C(C)C)C1	16.238
methyl	CC1CC(=O)N(C(C)C)C1	CC1[CH-]C(=O)N(C(C)C)C1	16.244
aminomethyl	CC(C)N1CC(CN)CC1=O	CC(C)N1CC(CN)[CH-]C1=O	16.253
H	CC(C)N1CCCC1=O	CC(C)N1CC[CH-]C1=O	16.321